Geometry of O=C[C@@H]1C[C@H](Cc2ccccc2)OC1=O, C12H12O3, computed (isolated molecules, Å, at the energy minimum)

Rotational constants (GHz): 0.945, 0.571, 0.535

27
C12H12O3
H 0.0255 -0.3153 -2.6747
H -2.4949 -0.9927 1.8126
C 1.4643 -0.8099 0.4020
H -0.7878 0.5294 2.5789
C 0.6977 0.1297 1.0972
H -2.4903 -0.5194 -1.9847
C 2.5099 -0.4005 -0.4194
C 2.0626 1.8917 0.1477
H 2.2866 2.9442 0.0499
H -3.2165 0.3588 0.0662
O -1.3555 -1.9789 0.4518
C 2.8108 0.9510 -0.5492
C -1.6823 -0.7475 1.1319
H 3.6231 1.2678 -1.1877
C -0.4702 -0.2997 1.9436
C -1.6829 -0.4054 -1.2570
C -0.5781 0.3211 -2.0081
H 0.4310 2.2198 1.4973
H 1.2438 -1.8638 0.5047
C 1.0143 1.4809 0.9625
H 3.0911 -1.1398 -0.9526
O -0.8541 -2.6612 -1.6197
O -0.3985 1.5079 -1.9209
H -0.1867 -1.1241 2.5994
C -1.2463 -1.8057 -0.8797
C -2.1367 0.2405 0.0424
H -1.6801 1.2211 0.1657